**Molecules in contact, computed (gas phase, best geometry found, against the relaxed molecules far apart, ±0.1 kcal/mol)**

pair: energy gained on contact (kcal/mol), closest contact
hydrogen sulfide (S) with isobutane (CC(C)C): 1.4, H···H 2.49 Å